# Enthalpies of homolysis (calculated, isolated molecules, 298.15 K, ±0.5 kcal/mol)

## COC(=O)CN=CCO

| bond | radicals formed | enthalpy of homolysis (kcal/mol) |
| --- | --- | --- |
| O-H | COC(=O)CN=CC[O] + [H] (hydrogen atom) | 108.8 |
| C-O | C[O] (methoxy radical) + O=[C]CN=CCO | 100.1 |
| C-H | [CH2]OC(=O)CN=CCO + [H] (hydrogen atom) | 99.7 |
| C-H | COC(=O)CN=[C]CO + [H] (hydrogen atom) | 99.2 |
| C-C | [CH]=NCC(=O)OC + [CH2]O | 89.7 |
| C-O | [CH3] (methyl radical) + [O]C(=O)CN=CCO | 88.5 |
| C-O | [CH2]C=NCC(=O)OC + [OH] (hydroxyl radical) | 85.1 |
| C-H | COC(=O)[CH]N=CCO + [H] (hydrogen atom) | 84.9 |
| C-C | CO[C]=O + [CH2]N=CCO | 80.2 |
| C-H | COC(=O)CN=C[CH]O + [H] (hydrogen atom) | 78.8 |
| C-N | [CH2]C(=O)OC + [N]=CCO | 72.2 |

## COCC=NCC1CC1

| bond | radicals formed | enthalpy of homolysis (kcal/mol) |
| --- | --- | --- |
| C-H | COCC=NCC1[CH]C1 + [H] (hydrogen atom) | 108.9 |
| C-H | COCC=NC[C]1CC1 + [H] (hydrogen atom) | 107.5 |
| C-H | COC[C]=NCC1CC1 + [H] (hydrogen atom) | 97.0 |
| C-H | [CH2]OCC=NCC1CC1 + [H] (hydrogen atom) | 96.3 |
| C-C | [CH2]N=CCOC + [CH]1CC1 | 87.3 |
| C-C | [CH2]OC + [CH]=NCC1CC1 | 85.4 |
| C-O | [CH3] (methyl radical) + [O]CC=NCC1CC1 | 83.7 |
| C-H | COCC=N[CH]C1CC1 + [H] (hydrogen atom) | 83.5 |
| C-H | CO[CH]C=NCC1CC1 + [H] (hydrogen atom) | 82.9 |
| C-O | C[O] (methoxy radical) + [CH2]C=NCC1CC1 | 73.3 |
| C-N | COCC=[N] + [CH2]C1CC1 | 72.7 |